Electron affinities of radicals, computed (gas phase, 298.15 K, ±0.6 kcal/mol)

radical	anion	electron affinity (kcal/mol)
[CH2]S(=O)C1=CC1c1ccc(C#N)cc1	[CH2-]S(=O)C1=CC1c1ccc(C#N)cc1	58.8
[CH2]S(=O)(=O)c1cc(CCCc2ccccc2)ns1	[CH2-]S(=O)(=O)c1cc(CCCc2ccccc2)ns1	63.3
O=Cc1ccc2c(c1)[N]C=C2[N+](=O)[O-]	O=Cc1ccc2c([N+](=O)[O-])c[n-]c2c1	91.5